Electron affinities of radicals, calculated (gas phase, 298.15 K, from a machine-learned potential, ±2 kJ/mol):

radical,anion,electron affinity (kJ/mol)
[CH2]C(=O)NC1CCCC(S)CC1(C)F,[CH2-]C(=O)NC1CCCC(S)CC1(C)F,175.4
[CH2]C(=O)Oc1cccnc1,[CH2-]C(=O)Oc1cccnc1,228.8
CC(=O)NC1CCCC([S])CC1(C)F,CC(=O)NC1CCCC([S-])CC1(C)F,230.9
CC(=O)[N]C1CCCC(S)CC1(C)F,CC(=O)[N-]C1CCCC(S)CC1(C)F,303.9